Isomers (computed, isolated molecules, 298.15 K):

**C8H15O6P (±0.7 kcal/mol)**

| isomer | ΔH relative to the lowest isomer listed (kcal/mol) |
| --- | --- |
| COC(=O)C/C=C/COP(=O)(OC)OC | 0.0 |
| COP(=O)(OC)[C@@H]1C[C@@H](OC(C)=O)CO1 | 5.5 |

**C9H12O2 (±0.5 kcal/mol)**

| isomer | ΔH relative to the lowest isomer listed (kcal/mol) |
| --- | --- |
| C=CC1=CCC[C@@H]1C(=O)OC | 0.0 |
| C=CCCC(=C=O)CC(C)=O | 19.9 |

**C22H32N2 (±0.3 kcal/mol)**

| isomer | ΔH relative to the lowest isomer listed (kcal/mol) |
| --- | --- |
| CNc1cccc(/N=C/[C@@H]2[C@@H]3CCCC[C@@H]3C[C@@H]3CCCC[C@@H]32)c1 | 3.6 |
| CNc1cccc(/N=C/[C@@H]2[C@@H]3CCCC[C@@H]3C[C@@H]3CCCC[C@H]32)c1 | 0.0 |
| CNc1cccc(/N=C\C2[C@@H]3CCCC[C@H]3C[C@@H]3CCCC[C@@H]23)c1 | 0.1 |
| CNc1cccc(/N=C/C2[C@@H]3CCCC[C@H]3C[C@@H]3CCCC[C@@H]23)c1 | 3.3 |

**C14H15NO3 (±0.3 kcal/mol)**

| isomer | ΔH relative to the lowest isomer listed (kcal/mol) |
| --- | --- |
| COC[C@H]1C=C[C@H](c2ccc([N+](=O)[O-])cc2)C=C1 | 0.8 |
| COC[C@H]1C=C[C@@H](c2ccc([N+](=O)[O-])cc2)C=C1 | 0.0 |

**C8H13N3O3 (±0.6 kcal/mol)**

| isomer | ΔH relative to the lowest isomer listed (kcal/mol) |
| --- | --- |
| CC(=O)N[C@@H]1C(=O)NC(=O)[C@H]1N(C)C | 23.0 |
| CCO[C@@](O)(/C=N/O)Cc1cnc[nH]1 | 83.8 |
| COc1c(O)cc(N)c(NN)c1OC | 88.3 |
| OCC[C@@](/C=N/O)(CO)c1ccn[nH]1 | 97.3 |
| CC(=O)N[C@@H]1CCN(C(N)=O)C(=O)C1 | 0.0 |
| CC(C)(C)OCC(=O)Nc1ncon1 | 67.3 |
| CC[C@@](O)(NC)C(=O)c1cc(O)n[nH]1 | 53.0 |
| CC(=O)n1cc(O[C@@H](C)CCO)nn1 | 72.7 |
| CC(=O)N[C@@H]1CC(=O)N(NC(C)=O)C1 | 31.7 |
| CC(=O)NN1CC[C@@H](C(N)=O)CC1=O | 25.7 |

**C14H19NO (±0.3 kcal/mol)**

| isomer | ΔH relative to the lowest isomer listed (kcal/mol) |
| --- | --- |
| c1ccc(CO[C@@H]2CCN[C@@H]3CC[C@@H]32)cc1 | 0.0 |
| c1ccc(CO[C@@H]2CCN[C@H]3CC[C@H]32)cc1 | 0.3 |
| c1ccc(CO[C@@H]2CCN[C@H]3CC[C@@H]32)cc1 | 7.7 |
| c1ccc(CO[C@@H]2CCN[C@@H]3CC[C@H]32)cc1 | 5.0 |

**C10H14FN (±0.5 kcal/mol)**

| isomer | ΔH relative to the lowest isomer listed (kcal/mol) |
| --- | --- |
| N[C@@H](CF)CCc1ccccc1 | 4.1 |
| NCCCCc1ccc(F)cc1 | 5.8 |
| CCNc1ccc(F)cc1CC | 4.6 |
| CCC[C@@H](N)c1ccc(F)cc1 | 2.7 |
| C[C@@H](CN)Cc1ccc(F)cc1 | 3.5 |
| Cc1ccc([C@@H](CN)CF)cc1 | 3.8 |
| Cc1ccc(C[C@@H](F)CN)cc1 | 0.4 |
| CN(C)CCc1ccc(F)cc1 | 16.1 |
| CN(C)c1cccc(CCF)c1 | 13.9 |
| CN(C)CCc1cccc(F)c1 | 15.7 |
| NC[C@@H](CF)Cc1ccccc1 | 5.5 |
| CC(C)c1cccc(NCF)c1 | 0.0 |

**C9H20N4 (±0.6 kcal/mol)**

| isomer | ΔH relative to the lowest isomer listed (kcal/mol) |
| --- | --- |
| CN[C@@H]1NCC[C@H]2CN(CN)C[C@H]21 | 0.0 |
| CN[C@@H]1C[C@@H]2CCCN[C@]2(NN)C1 | 7.2 |